## Computed heats of reaction (gas phase, 298.15 K, ±4 kJ/mol)

reaction	heat of reaction (kJ/mol)	Gibbs energy of reaction (kJ/mol)
Cn1cc(CN)nn1 + O[N+](=O)[O-] (nitric acid) -> Cn1nnc(CN)c1[N+](=O)[O-] + O (water)	-101.9	-91.5
Cn1cc(CN)nn1 + ClCl (chlorine) -> NCc1cn(CCl)nn1 + Cl (hydrogen chloride)	-109.5	-105.8
Cn1cc(CN)nn1 + ClCl (chlorine) -> Cn1nnc(CN)c1Cl + Cl (hydrogen chloride)	-108.7	-105.7
Cn1cc(F)c(CF)c1 + ClCl (chlorine) -> Cn1cc(F)c(C(F)Cl)c1 + Cl (hydrogen chloride)	-129.0	-125.6
Cn1cc(F)c(CF)c1 + O[N+](=O)[O-] (nitric acid) -> Cn1cc(F)c(CF)c1[N+](=O)[O-] + O (water)	-113.1	-102.2
Cn1cc(F)c(CF)c1 + O[N+](=O)[O-] (nitric acid) -> Cn1cc(CF)c(F)c1[N+](=O)[O-] + O (water)	-111.1	-102.3
Cn1cc(F)c(CF)c1 + C (methane) -> CF (fluoromethane) + Cc1cn(C)cc1F	15.2	10.1
Cn1cc(F)c(CF)c1 + ClCl (chlorine) -> Cn1cc(CF)c(F)c1Cl + Cl (hydrogen chloride)	-108.9	-107.0
Cn1cc(F)c(CF)c1 + ClCl (chlorine) -> Cn1cc(F)c(CF)c1Cl + Cl (hydrogen chloride)	-118.3	-116.3
Cn1cc(F)c(CF)c1 + ClCl (chlorine) -> FCc1cn(CCl)cc1F + Cl (hydrogen chloride)	-118.6	-114.9
Cn1cc(NOC(CO)NS(=O)(=O)c2nnsn2)nc1Br + Cl (hydrogen chloride) -> Cn1cc(NOC(CO)NS(=O)(=O)c2nnsn2)nc1Cl + Br (hydrogen bromide)	-6.1	-5.7
Cn1cc(NOC(CO)NS(=O)(=O)c2nnsn2)nc1Br + ClCl (chlorine) -> Cn1cc(NOC(Cl)(CO)NS(=O)(=O)c2nnsn2)nc1Br + Cl (hydrogen chloride)	-116.8	-111.2
Cn1cc(NOC(CO)NS(=O)(=O)c2nnsn2)nc1Br + C (methane) -> CCO (ethanol) + Cn1cc(NOCNS(=O)(=O)c2nnsn2)nc1Br	18.9	9.4
Cn1cc(NOC(CO)NS(=O)(=O)c2nnsn2)nc1Br -> C=C(NS(=O)(=O)c1nnsn1)ONc1cn(C)c(Br)n1 + O (water)	49.1	-1.1
Cn1cc(NOC(CO)NS(=O)(=O)c2nnsn2)nc1Br + C (methane) -> CC(NS(=O)(=O)c1nnsn1)ONc1cn(C)c(Br)n1 + CO (methanol)	22.5	12.8
Cn1cc(NOC(CO)NS(=O)(=O)c2nnsn2)nc1Br -> Cn1cc(NOC(C=O)NS(=O)(=O)c2nnsn2)nc1Br + [H][H] (hydrogen)	105.6	66.1
Cn1cc(NOC(CO)NS(=O)(=O)c2nnsn2)nc1Br + ClCl (chlorine) -> Cn1c(Br)nc(NOC(CO)NS(=O)(=O)c2nnsn2)c1Cl + Cl (hydrogen chloride)	-110.1	-107.4
Cn1cc(NOC(CO)NS(=O)(=O)c2nnsn2)nc1Br + O[N+](=O)[O-] (nitric acid) -> Cn1c(Br)nc(NOC(CO)NS(=O)(=O)c2nnsn2)c1[N+](=O)[O-] + O (water)	-115.4	-103.7
Cn1cc(OC(F)(F)F)c(S)c1CCCc1cncs1 + C (methane) -> CCCc1c(S)c(OC(F)(F)F)cn1C + Cc1cncs1	16.2	-1.0
Cn1cc(OC(F)(F)F)c(S)c1CCCc1cncs1 + ClCl (chlorine) -> Cn1cc(OC(F)(F)F)c(S)c1CCC(Cl)c1cncs1 + Cl (hydrogen chloride)	-121.6	-118.6
Cn1cc(OC(F)(F)F)c(S)c1CCCc1cncs1 + ClCl (chlorine) -> Cn1c(Cl)c(OC(F)(F)F)c(S)c1CCCc1cncs1 + Cl (hydrogen chloride)	-107.6	-105.2
Cn1cc(OC(F)(F)F)c(S)c1CCCc1cncs1 + ClCl (chlorine) -> Cn1cc(OC(F)(F)F)c(S)c1CC(Cl)Cc1cncs1 + Cl (hydrogen chloride)	-128.9	-126.2
Cn1cc(OC(F)(F)F)c(S)c1CCCc1cncs1 + O[N+](=O)[O-] (nitric acid) -> Cn1cc(OC(F)(F)F)c(S)c1CCCc1cnc([N+](=O)[O-])s1 + O (water)	-97.2	-91.7
Cn1cc(OC(F)(F)F)c(S)c1CCCc1cncs1 + O[N+](=O)[O-] (nitric acid) -> Cn1c(CCCc2cncs2)c(S)c(OC(F)(F)F)c1[N+](=O)[O-] + O (water)	-100.9	-88.0
Cn1cc(OC(F)(F)F)c(S)c1CCCc1cncs1 + ClCl (chlorine) -> Cn1cc(OC(F)(F)F)c(S)c1CCCc1scnc1Cl + Cl (hydrogen chloride)	-122.1	-117.4
Cn1cc(OC(F)(F)F)c(S)c1CCCc1cncs1 + C (methane) -> CCc1c(S)c(OC(F)(F)F)cn1C + CCc1cncs1	19.5	0.6
Cn1cc(OC(F)(F)F)cc1P(C)COc1ccccc1 + O[N+](=O)[O-] (nitric acid) -> Cn1cc(OC(F)(F)F)cc1P(C)COc1cccc([N+](=O)[O-])c1 + O (water)	-122.4	-119.8
Cn1cc(OC(F)(F)F)cc1P(C)COc1ccccc1 + O[N+](=O)[O-] (nitric acid) -> Cn1cc(OC(F)(F)F)cc1P(C)COc1ccc([N+](=O)[O-])cc1 + O (water)	-131.4	-124.0
Cn1cc(OC(F)(F)F)cc1P(C)COc1ccccc1 + ClCl (chlorine) -> CP(COc1ccccc1)c1cc(OC(F)(F)F)cn1CCl + Cl (hydrogen chloride)	-115.4	-112.3
Cn1cc(OC(F)(F)F)cc1P(C)COc1ccccc1 + ClCl (chlorine) -> Cn1cc(OC(F)(F)F)cc1P(C)COc1ccccc1Cl + Cl (hydrogen chloride)	-112.5	-114.0
Cn1cc(OC(F)(F)F)cc1P(C)COc1ccccc1 + ClCl (chlorine) -> Cn1cc(OC(F)(F)F)cc1P(CCl)COc1ccccc1 + Cl (hydrogen chloride)	-97.7	-99.4
Cn1cc(OC(F)(F)F)cc1P(C)COc1ccccc1 + ClCl (chlorine) -> Cn1cc(OC(F)(F)F)c(Cl)c1P(C)COc1ccccc1 + Cl (hydrogen chloride)	-100.0	-102.9
Cn1cc([N+](=O)[O-])c(Cl)n1 + ClCl (chlorine) -> O=[N+]([O-])c1cn(CCl)nc1Cl + Cl (hydrogen chloride)	-105.7	-101.8
Cn1cc([N+](=O)[O-])c(Cl)n1 + 3 [H][H] (hydrogen) -> Cn1cc(N)c(Cl)n1 + 2 O (water)	-461.7	-450.3
Cn1cc([N+](=O)[O-])c(Cl)n1 + ClCl (chlorine) -> Cn1nc(Cl)c([N+](=O)[O-])c1Cl + Cl (hydrogen chloride)	-97.0	-95.0
Cn1cc([N+](=O)[O-])c(Cl)n1 + O[N+](=O)[O-] (nitric acid) -> Cn1nc(Cl)c([N+](=O)[O-])c1[N+](=O)[O-] + O (water)	-61.9	-54.1
Cn1ccc(B(O)O)n1 + ClCl (chlorine) -> OB(O)c1ccn(CCl)n1 + Cl (hydrogen chloride)	-88.2	-84.6
Cn1ccc(B(O)O)n1 + ClCl (chlorine) -> Cn1nc(B(O)O)cc1Cl + Cl (hydrogen chloride)	-86.3	-84.9
Cn1ccc(B(O)O)n1 + ClCl (chlorine) -> Cn1cc(Cl)c(B(O)O)n1 + Cl (hydrogen chloride)	-99.5	-97.0
Cn1ccc(B(O)O)n1 + O[N+](=O)[O-] (nitric acid) -> Cn1nc(B(O)O)cc1[N+](=O)[O-] + O (water)	-82.4	-74.6
Cn1ccc(B(O)O)n1 + O[N+](=O)[O-] (nitric acid) -> Cn1cc([N+](=O)[O-])c(B(O)O)n1 + O (water)	-120.7	-112.0
Cn1ccc(B(O)OP(C)C)n1 + ClCl (chlorine) -> Cn1nc(B(O)OP(C)C)cc1Cl + Cl (hydrogen chloride)	-109.5	-107.6
Cn1ccc(B(O)OP(C)C)n1 + ClCl (chlorine) -> Cn1cc(Cl)c(B(O)OP(C)C)n1 + Cl (hydrogen chloride)	-112.2	-110.5
Cn1ccc(B(O)OP(C)C)n1 + ClCl (chlorine) -> CP(C)OB(O)c1ccn(CCl)n1 + Cl (hydrogen chloride)	-113.7	-108.4
Cn1ccc(B(O)OP(C)C)n1 + O[N+](=O)[O-] (nitric acid) -> Cn1cc([N+](=O)[O-])c(B(O)OP(C)C)n1 + O (water)	-109.9	-104.3
Cn1ccc(B(O)OP(C)C)n1 + O[N+](=O)[O-] (nitric acid) -> Cn1nc(B(O)OP(C)C)cc1[N+](=O)[O-] + O (water)	-110.7	-102.7
Cn1ccc(B(O)OP(C)C)n1 + ClCl (chlorine) -> Cn1ccc(B(O)OP(C)CCl)n1 + Cl (hydrogen chloride)	-105.9	-104.0